## Conformers, computed (isolated molecules, atoms numbered as in the SMILES, hydrogens last, from a machine-learned potential, ±0.4 kJ/mol)

### CS/C=C/C=C/C=C\c1ccco1

{"conformer": "1", "shape": "C1-S2-C3-C4 153°; C3-C4-C5-C6 -179°; C5-C6-C7-C8 -180°; C7-C8-C9-C10 -180°", "relative_energy_kj_per_mol": 0.00}
{"conformer": "2", "shape": "C1-S2-C3-C4 -178°; C3-C4-C5-C6 180°; C5-C6-C7-C8 180°; C7-C8-C9-C10 -180°", "relative_energy_kj_per_mol": 0.71}
{"conformer": "3", "shape": "C1-S2-C3-C4 180°; C3-C4-C5-C6 180°; C5-C6-C7-C8 175°; C7-C8-C9-C10 -23°", "relative_energy_kj_per_mol": 5.14}
{"conformer": "4", "shape": "C1-S2-C3-C4 155°; C3-C4-C5-C6 -19°; C5-C6-C7-C8 -177°; C7-C8-C9-C10 179°", "relative_energy_kj_per_mol": 11.77}
{"conformer": "5", "shape": "C1-S2-C3-C4 157°; C3-C4-C5-C6 16°; C5-C6-C7-C8 -179°; C7-C8-C9-C10 178°", "relative_energy_kj_per_mol": 14.02}

### CS/C=C/C=C\C=C/c1ccco1

{"conformer": "1", "shape": "C1-S2-C3-C4 155°; C3-C4-C5-C6 -179°; C5-C6-C7-C8 180°; C7-C8-C9-C10 179°", "relative_energy_kj_per_mol": 0.00}
{"conformer": "2", "shape": "C1-S2-C3-C4 -180°; C3-C4-C5-C6 180°; C5-C6-C7-C8 -179°; C7-C8-C9-C10 179°", "relative_energy_kj_per_mol": 0.64}
{"conformer": "3", "shape": "C1-S2-C3-C4 155°; C3-C4-C5-C6 -179°; C5-C6-C7-C8 -170°; C7-C8-C9-C10 23°", "relative_energy_kj_per_mol": 3.30}
{"conformer": "4", "shape": "C1-S2-C3-C4 174°; C3-C4-C5-C6 180°; C5-C6-C7-C8 171°; C7-C8-C9-C10 -22°", "relative_energy_kj_per_mol": 3.77}
{"conformer": "5", "shape": "C1-S2-C3-C4 -152°; C3-C4-C5-C6 36°; C5-C6-C7-C8 -171°; C7-C8-C9-C10 -179°", "relative_energy_kj_per_mol": 11.67}

### CS/C=C/C=C/C=C/c1ccncc1

{"conformer": "1", "shape": "C1-S2-C3-C4 -158°; C3-C4-C5-C6 179°; C5-C6-C7-C8 -180°; C7-C8-C9-C10 4°", "relative_energy_kj_per_mol": 0.00}
{"conformer": "2", "shape": "C1-S2-C3-C4 -151°; C3-C4-C5-C6 -179°; C5-C6-C7-C8 -179°; C7-C8-C9-C10 -173°", "relative_energy_kj_per_mol": 0.19}
{"conformer": "3", "shape": "C1-S2-C3-C4 179°; C3-C4-C5-C6 -178°; C5-C6-C7-C8 -179°; C7-C8-C9-C10 7°", "relative_energy_kj_per_mol": 0.51}
{"conformer": "4", "shape": "C1-S2-C3-C4 -147°; C3-C4-C5-C6 29°; C5-C6-C7-C8 -178°; C7-C8-C9-C10 -173°", "relative_energy_kj_per_mol": 12.04}
{"conformer": "5", "shape": "C1-S2-C3-C4 -174°; C3-C4-C5-C6 179°; C5-C6-C7-C8 14°; C7-C8-C9-C10 -6°", "relative_energy_kj_per_mol": 14.78}

### CS/C=C/C=C/C=C\c1ccncc1

{"conformer": "1", "shape": "C1-S2-C3-C4 0°; C3-C4-C5-C6 -180°; C5-C6-C7-C8 177°; C7-C8-C9-C10 142°", "relative_energy_kj_per_mol": 0.00}
{"conformer": "2", "shape": "C1-S2-C3-C4 160°; C3-C4-C5-C6 -179°; C5-C6-C7-C8 178°; C7-C8-C9-C10 143°", "relative_energy_kj_per_mol": 7.06}
{"conformer": "3", "shape": "C1-S2-C3-C4 -152°; C3-C4-C5-C6 180°; C5-C6-C7-C8 177°; C7-C8-C9-C10 144°", "relative_energy_kj_per_mol": 7.07}
{"conformer": "4", "shape": "C1-S2-C3-C4 -154°; C3-C4-C5-C6 179°; C5-C6-C7-C8 -176°; C7-C8-C9-C10 -143°", "relative_energy_kj_per_mol": 7.13}
{"conformer": "5", "shape": "C1-S2-C3-C4 -176°; C3-C4-C5-C6 180°; C5-C6-C7-C8 177°; C7-C8-C9-C10 143°", "relative_energy_kj_per_mol": 7.41}

### CS/C=C/C=C\C=C/c1ccncc1

{"conformer": "1", "shape": "C1-S2-C3-C4 161°; C3-C4-C5-C6 -178°; C5-C6-C7-C8 -173°; C7-C8-C9-C10 38°", "relative_energy_kj_per_mol": 0.00}
{"conformer": "2", "shape": "C1-S2-C3-C4 161°; C3-C4-C5-C6 180°; C5-C6-C7-C8 173°; C7-C8-C9-C10 145°", "relative_energy_kj_per_mol": 0.10}
{"conformer": "3", "shape": "C1-S2-C3-C4 -140°; C3-C4-C5-C6 -159°; C5-C6-C7-C8 46°; C7-C8-C9-C10 46°", "relative_energy_kj_per_mol": 7.81}

### CS/C=C/C=C\C=C\c1ccncc1

{"conformer": "1", "shape": "C1-S2-C3-C4 -155°; C3-C4-C5-C6 180°; C5-C6-C7-C8 -179°; C7-C8-C9-C10 -173°", "relative_energy_kj_per_mol": 0.00}
{"conformer": "2", "shape": "C1-S2-C3-C4 -175°; C3-C4-C5-C6 179°; C5-C6-C7-C8 -180°; C7-C8-C9-C10 3°", "relative_energy_kj_per_mol": 0.21}
{"conformer": "3", "shape": "C1-S2-C3-C4 -1°; C3-C4-C5-C6 177°; C5-C6-C7-C8 -38°; C7-C8-C9-C10 162°", "relative_energy_kj_per_mol": 6.34}
{"conformer": "4", "shape": "C1-S2-C3-C4 -152°; C3-C4-C5-C6 38°; C5-C6-C7-C8 -173°; C7-C8-C9-C10 -174°", "relative_energy_kj_per_mol": 10.82}
{"conformer": "5", "shape": "C1-S2-C3-C4 161°; C3-C4-C5-C6 175°; C5-C6-C7-C8 -37°; C7-C8-C9-C10 166°", "relative_energy_kj_per_mol": 14.20}